Electron affinities of radicals, calculated (isolated molecules, 298.15 K, machine-learned potential, ±0.02 eV)

radical,anion,electron affinity (eV)
[O]C(=O)CCN[N+](=O)[O-],O=C([O-])CCN[N+](=O)[O-],4.262
O=C(O)[CH]CN[N+](=O)[O-],O=C(O)[CH-]CN[N+](=O)[O-],2.629
O=C[CH]CC1CO1,O=C[CH-]CC1CO1,1.920